Calculated positions (Å), displacements from the relaxed shape (Å), forces (kJ/mol/Å, ±0.9) and work on the way back, half of force times distance (kJ/mol), distorted molecules. Atoms in the order of the SMILES, hydrogens last

**C=C[C@@H](O/C=C\C(C)=O)C1CC1**

| atom | x (Å) | y (Å) | z (Å) | dx (Å) | dy (Å) | dz (Å) | Fx (kJ/mol/Å) | Fy (kJ/mol/Å) | Fz (kJ/mol/Å) | work (kJ/mol) |
| --- | --- | --- | --- | --- | --- | --- | --- | --- | --- | --- |
| C1 | 2.706 | -0.094 | -0.081 | 0.000 | 0.000 | 0.000 | 2.5 | -0.9 | -4.1 | 0.0 |
| C2 | 1.879 | -0.276 | -1.108 | 0.000 | 0.000 | 0.000 | 7.9 | -18.0 | -19.1 | 0.0 |
| C3 | 0.381 | -0.305 | -1.013 | 0.000 | 0.000 | 0.000 | 91.3 | 155.2 | -372.6 | 0.0 |
| O4 | -0.108 | 0.100 | 0.133 | -0.039 | 0.342 | -0.210 | -58.7 | -543.1 | 749.7 | 170.4 |
| C5 | 0.059 | -1.386 | 1.043 | 0.000 | 0.000 | 0.000 | -59.7 | 269.7 | 22.0 | 0.0 |
| C6 | -0.255 | -1.520 | 2.340 | 0.000 | 0.000 | 0.000 | 10.4 | 44.0 | -96.7 | 0.0 |
| C7 | -0.772 | -0.496 | 3.264 | 0.000 | 0.000 | 0.000 | -21.5 | 47.6 | 39.4 | 0.0 |
| C8 | -1.022 | 0.907 | 2.771 | 0.000 | 0.000 | 0.000 | 5.7 | -11.5 | -6.5 | 0.0 |
| O9 | -0.996 | -0.800 | 4.423 | 0.000 | 0.000 | 0.000 | 7.9 | -11.5 | -18.6 | 0.0 |
| C10 | -0.235 | 0.851 | -1.743 | 0.000 | 0.000 | 0.000 | 25.3 | 24.7 | -249.7 | 0.0 |
| C11 | -0.519 | 0.700 | -3.210 | 0.000 | 0.000 | 0.000 | -0.7 | 33.8 | -25.5 | 0.0 |
| C12 | -1.650 | 0.740 | -2.220 | 0.000 | 0.000 | 0.000 | 12.0 | -6.5 | 9.1 | 0.0 |
| H13 | 2.339 | 0.024 | 0.928 | 0.000 | 0.000 | 0.000 | -3.8 | 5.0 | 2.3 | 0.0 |
| H14 | 3.775 | -0.059 | -0.234 | 0.000 | 0.000 | 0.000 | -0.1 | -0.4 | 2.1 | 0.0 |
| H15 | 2.270 | -0.386 | -2.112 | 0.000 | 0.000 | 0.000 | 6.2 | -5.5 | -1.0 | 0.0 |
| H16 | 0.005 | -1.236 | -1.460 | 0.000 | 0.000 | 0.000 | -21.6 | -8.1 | 29.5 | 0.0 |
| H17 | 0.443 | -2.233 | 0.483 | 0.000 | 0.000 | 0.000 | -1.4 | 56.0 | -53.0 | 0.0 |
| H18 | -0.118 | -2.498 | 2.778 | 0.000 | 0.000 | 0.000 | 0.3 | -12.9 | -0.1 | 0.0 |
| H19 | -1.732 | 0.896 | 1.945 | 0.000 | 0.000 | 0.000 | 1.9 | -0.4 | -1.2 | 0.0 |
| H20 | -1.403 | 1.501 | 3.594 | 0.000 | 0.000 | 0.000 | 0.1 | -1.5 | 1.8 | 0.0 |
| H21 | -0.101 | 1.340 | 2.382 | 0.000 | 0.000 | 0.000 | -1.7 | -1.7 | -1.1 | 0.0 |
| H22 | 0.104 | 1.821 | -1.402 | 0.000 | 0.000 | 0.000 | 3.2 | -8.3 | 0.5 | 0.0 |
| H23 | -0.362 | 1.558 | -3.843 | 0.000 | 0.000 | 0.000 | -6.9 | -1.7 | -9.1 | 0.0 |
| H24 | -0.289 | -0.251 | -3.668 | 0.000 | 0.000 | 0.000 | 2.2 | -1.0 | 0.5 | 0.0 |
| H25 | -2.172 | -0.182 | -2.013 | 0.000 | 0.000 | 0.000 | -2.0 | -2.0 | 0.7 | 0.0 |
| H26 | -2.263 | 1.628 | -2.186 | 0.000 | 0.000 | 0.000 | 1.1 | -0.9 | 0.8 | 0.0 |

Sum of the work: 170.4 kJ/mol. Energy above the relaxed shape: 222.5 kJ/mol

**COC(=O)/C=C/C=C\C=C\CN**

| atom | x (Å) | y (Å) | z (Å) | dx (Å) | dy (Å) | dz (Å) | Fx (kJ/mol/Å) | Fy (kJ/mol/Å) | Fz (kJ/mol/Å) | work (kJ/mol) |
| --- | --- | --- | --- | --- | --- | --- | --- | --- | --- | --- |
| C1 | 2.182 | -4.925 | 1.821 | 0.033 | -0.076 | 0.003 | 49.2 | 417.1 | 31.3 | 15.0 |
| O2 | 1.146 | -3.860 | 2.053 | 0.060 | 0.065 | -0.019 | -3.6 | -528.0 | 490.9 | 21.9 |
| C3 | 0.983 | -2.934 | 1.256 | -0.055 | -0.046 | 0.038 | 109.5 | 208.4 | -321.3 | 13.9 |
| O4 | 1.697 | -2.834 | 0.302 | -0.124 | -0.096 | -0.009 | 155.5 | 64.7 | -265.6 | 11.6 |
| C5 | -0.040 | -2.003 | 1.528 | 0.042 | -0.015 | -0.019 | -309.2 | 280.9 | 39.3 | 9.0 |
| C6 | -0.310 | -0.856 | 0.773 | -0.008 | 0.031 | -0.038 | 139.9 | -240.0 | 134.8 | 6.8 |
| C7 | -1.368 | 0.076 | 1.105 | 0.007 | 0.034 | 0.027 | 94.6 | -58.2 | -158.7 | 2.8 |
| C8 | -1.627 | 1.157 | 0.316 | 0.005 | -0.007 | -0.053 | -79.4 | -126.9 | 262.7 | 6.7 |
| C9 | -0.897 | 1.584 | -0.772 | -0.001 | -0.057 | 0.011 | -76.8 | 295.9 | -199.4 | 9.5 |
| C10 | -1.303 | 2.728 | -1.426 | -0.086 | -0.045 | 0.003 | 225.4 | 20.6 | -154.7 | 10.4 |
| C11 | -0.505 | 3.354 | -2.676 | -0.044 | 0.041 | -0.071 | 359.1 | -251.8 | 494.7 | 30.6 |
| N12 | 0.215 | 4.612 | -2.395 | 0.041 | 0.000 | -0.024 | -208.3 | 54.8 | -105.0 | 3.0 |
| H13 | 2.119 | -5.190 | 0.817 | 0.069 | 0.084 | -0.006 | -47.4 | -108.8 | -145.3 | 5.8 |
| H14 | 3.142 | -4.341 | 1.852 | 0.031 | 0.007 | -0.043 | -62.6 | -95.1 | 49.6 | 2.4 |
| H15 | 2.018 | -5.637 | 2.588 | -0.037 | -0.020 | 0.012 | -2.0 | -52.5 | 32.3 | -0.8 |
| H16 | -0.687 | -2.250 | 2.366 | 0.016 | 0.001 | -0.026 | 3.1 | 17.2 | 0.9 | 0.0 |
| H17 | 0.425 | -0.770 | -0.034 | 0.053 | -0.066 | -0.017 | -53.3 | 52.0 | 1.1 | 3.1 |
| H18 | -1.996 | -0.260 | 1.896 | 0.020 | -0.069 | -0.023 | -46.5 | 28.8 | 53.7 | 2.1 |
| H19 | -2.441 | 1.777 | 0.614 | 0.029 | 0.000 | -0.066 | -59.2 | 36.4 | 8.1 | 1.1 |
| H20 | -0.045 | 1.069 | -1.105 | 0.011 | 0.009 | 0.037 | 87.5 | -58.8 | -48.0 | 0.7 |
| H21 | -2.092 | 3.391 | -1.113 | -0.037 | 0.026 | -0.039 | -46.5 | -32.2 | 46.7 | 0.5 |
| H22 | -1.154 | 3.440 | -3.434 | -0.025 | 0.013 | 0.026 | -191.9 | 52.0 | -288.7 | 1.0 |
| H23 | 0.337 | 2.610 | -2.872 | 0.026 | 0.008 | 0.026 | -132.9 | 65.8 | -29.8 | 1.9 |
| H24 | -0.518 | 5.321 | -2.276 | 0.009 | 0.003 | -0.084 | 63.3 | -2.1 | 0.3 | -0.3 |
| H25 | 0.733 | 4.604 | -1.548 | -0.019 | 0.041 | -0.007 | 32.6 | -40.2 | 70.2 | 1.4 |

Sum of the work: 160.0 kJ/mol. Energy above the relaxed shape: 160.3 kJ/mol

**O=C1OC[C@@H](F)[C@@H]1[C@H]1CO1**

| atom | x (Å) | y (Å) | z (Å) | dx (Å) | dy (Å) | dz (Å) | Fx (kJ/mol/Å) | Fy (kJ/mol/Å) | Fz (kJ/mol/Å) | work (kJ/mol) |
| --- | --- | --- | --- | --- | --- | --- | --- | --- | --- | --- |
| O1 | -1.831 | 1.380 | -0.886 | -0.008 | -0.033 | 0.023 | -25.5 | 47.4 | -86.6 | 1.7 |
| C2 | -0.682 | 1.062 | -0.799 | 0.022 | 0.036 | -0.053 | -69.5 | -80.8 | 271.2 | 9.4 |
| O3 | 0.179 | 0.899 | -1.772 | -0.009 | -0.018 | -0.018 | 89.0 | 4.4 | -58.0 | -0.1 |
| C4 | 1.428 | 0.335 | -1.277 | 0.017 | -0.001 | 0.003 | -101.9 | 11.1 | 54.3 | 0.8 |
| C5 | 1.464 | 0.567 | 0.231 | 0.044 | 0.003 | 0.013 | -240.8 | 117.7 | -48.1 | 5.4 |
| F6 | 1.970 | 1.831 | 0.522 | -0.002 | 0.024 | 0.031 | 17.7 | -37.1 | -19.1 | 0.8 |
| C7 | -0.095 | 0.611 | 0.579 | -0.035 | 0.024 | 0.016 | 225.9 | -93.5 | -202.5 | 6.7 |
| C8 | -0.547 | -0.786 | 0.944 | -0.005 | -0.013 | -0.054 | 60.0 | 97.5 | 288.7 | 8.6 |
| C9 | -1.814 | -1.361 | 0.538 | -0.003 | -0.008 | -0.034 | -58.0 | -154.5 | 223.9 | 3.1 |
| O10 | -0.562 | -1.769 | -0.007 | 0.009 | 0.000 | 0.021 | 8.6 | -92.1 | -166.7 | 1.7 |
| H11 | 1.409 | -0.709 | -1.525 | 0.002 | 0.018 | -0.012 | 2.9 | -50.2 | 6.8 | 0.5 |
| H12 | 2.204 | 0.821 | -1.795 | -0.034 | -0.018 | -0.025 | 92.3 | 59.7 | -47.8 | 1.5 |
| H13 | 2.005 | -0.168 | 0.762 | 0.008 | 0.013 | -0.001 | 66.1 | -65.0 | 55.9 | 0.2 |
| H14 | -0.261 | 1.309 | 1.364 | 0.010 | -0.013 | 0.026 | -33.2 | 49.7 | 48.4 | -0.1 |
| H15 | -0.124 | -1.128 | 1.944 | -0.011 | -0.009 | 0.011 | -50.2 | 48.5 | -116.9 | 0.6 |
| H16 | -2.292 | -2.108 | 1.251 | -0.018 | -0.007 | 0.050 | 67.1 | 92.0 | -108.9 | 3.6 |
| H17 | -2.476 | -0.794 | -0.048 | -0.013 | -0.008 | 0.029 | -50.4 | 45.1 | -94.7 | 1.2 |

Sum of the work: 45.6 kJ/mol. Energy above the relaxed shape: 45.9 kJ/mol